Calculated forces (±0.009 eV/Å), one bond to hydrogen stretched or pressed. Atoms in the order of the SMILES, hydrogens last

molecule	bond	relaxed length (Å)	length (Å)	force on H, away from its neighbour (eV/Å)	energy above the relaxed shape (eV)
CC(=O)C/C=C\[C@H]1C[C@@H]1C(F)F	C1–H13	1.08	1.30	-4.09	0.54